# Effects of one substituent, computed (isolated molecules, 298.15 K, ±0.5 kcal/mol)

## Bond dissociation enthalpy

| substituent | molecule | product | bond dissociation enthalpy (kcal/mol) |
| --- | --- | --- | --- |
| amino | COCC(N)CO | COCC(N)[CH]O + [H] | 93.8 |
| fluoro | COCC(F)CO | COCC(F)[CH]O + [H] | 93.1 |
| silyl | COCC([SiH3])CO | COCC([SiH3])[CH]O + [H] | 92.6 |
| H | COCCCO | COCC[CH]O + [H] | 93.5 |
| vinyl | C=CC(CO)COC | C=CC([CH]O)COC + [H] | 93.7 |
| cyclopropyl | COCC(CO)C1CC1 | COCC([CH]O)C1CC1 + [H] | 93.6 |
| methyl | COCC(C)CO | COCC(C)[CH]O + [H] | 94.6 |
| hydroxymethyl | COCC(CO)CO | COCC([CH]O)CO + [H] | 94.6 |

## Deprotonation enthalpy

| substituent | molecule | product | deprotonation enthalpy (kcal/mol) |
| --- | --- | --- | --- |
| tert-butyl | COc1cc(C(C)(C)C)[nH]n1 | COc1cc(C(C)(C)C)[n-]n1 | 352.2 |
| carboxy | COc1cc(C(=O)O)[nH]n1 | COc1cc(C(=O)O)[n-]n1 | 343.0 |
| cyano | COc1cc(C#N)[nH]n1 | COc1cc(C#N)[n-]n1 | 334.0 |
| dimethylamino | COc1cc(N(C)C)[nH]n1 | COc1cc(N(C)C)[n-]n1 | 352.0 |
| methoxycarbonyl | COC(=O)c1cc(OC)n[nH]1 | COC(=O)c1cc(OC)n[n-]1 | 345.1 |
| hydroxymethyl | COc1cc(CO)[nH]n1 | COc1cc(CO)[n-]n1 | 345.8 |
| trifluoromethyl | COc1cc(C(F)(F)F)[nH]n1 | COc1cc(C(F)(F)F)[n-]n1 | 338.9 |
| methylthio | COc1cc(SC)[nH]n1 | COc1cc(SC)[n-]n1 | 346.6 |

| substituent | molecule | product | deprotonation enthalpy (kcal/mol) |
| --- | --- | --- | --- |
| peroxycarboxy | O=C(O)CCCC(=O)OO | O=C(O)CC[CH-]C(=O)OO | 354.1 |
| nitro | O=C(O)CCC[N+](=O)[O-] | O=C(O)CC[CH-][N+](=O)[O-] | 338.4 |
| carboxy | O=C(O)CCCC(=O)O | O=C(O)[CH-]CCC(=O)O | 358.7 |
| methylsulfinyl | CS(=O)CCCC(=O)O | CS(=O)[CH-]CCC(=O)O | 359.0 |
| methoxycarbonyl | COC(=O)CCCC(=O)O | COC(=O)[CH-]CCC(=O)O | 352.5 |
| carbamoyl | NC(=O)CCCC(=O)O | NC(=O)[CH-]CCC(=O)O | 354.0 |
| methylsulfonyl | CS(=O)(=O)CCCC(=O)O | CS(=O)(=O)[CH-]CCC(=O)O | 356.1 |
| cyano | N#CCCCC(=O)O | N#C[CH-]CCC(=O)O | 369.8 |